**Heats of reaction, computed (isolated molecules, 298.15 K, ±3 kJ/mol)**

| reaction | type | reaction enthalpy (kJ/mol) |
| --- | --- | --- |
| CP(C)C1C=C(C(C)(C)C)C1 + O (water) ⇌ CP(C)C1CC(O)(C(C)(C)C)C1 | addition of water to the C=C bond | -58 |
| CP(C)C1C=C(C(C)(C)C)C1 + BrBr (bromine) ⇌ CP(C)C1CC(Br)(C(C)(C)C)C1Br | addition of bromine to the C=C bond | -129 |
| CP(C)C1C=C(C(C)(C)C)C1 + Cl (hydrogen chloride) ⇌ CP(C)C1CC(Cl)(C(C)(C)C)C1 | addition of hydrogen chloride to the C=C bond | -72 |
| CP(C)C1C=C(C(C)(C)C)C1 + C (methane) ⇌ CC (ethane) + CC(C)C1=CC(P(C)C)C1 | exchange of groups with methane | 22 |
| CS(=O)(=O)C1=CC(C(F)(F)F)C1 + BrBr (bromine) ⇌ CS(=O)(=O)C1(Br)CC(C(F)(F)F)C1Br | addition of bromine to the C=C bond | -133 |
| CS(=O)(=O)C1=CC(C(F)(F)F)C1 + Cl (hydrogen chloride) ⇌ CS(=O)(=O)C1CC(C(F)(F)F)C1Cl | addition of hydrogen chloride to the C=C bond | -94 |
| CS(=O)(=O)C1=CC(C(F)(F)F)C1 + ClCl (chlorine) ⇌ O=S(=O)(CCl)C1=CC(C(F)(F)F)C1 + Cl (hydrogen chloride) | chlorination of a saturated carbon | -95 |
| CS(=O)(=O)C1=CC(C(F)(F)F)C1 + ClCl (chlorine) ⇌ CS(=O)(=O)C1=CC(C(F)(F)F)C1Cl + Cl (hydrogen chloride) | chlorination of a saturated carbon | -116 |
| CS(=O)(=O)C1=CCC1 + ClCl (chlorine) ⇌ CS(=O)(=O)C1=CCC1Cl + Cl (hydrogen chloride) | chlorination of a saturated carbon | -129 |
| CS(=O)(=O)C1=CCC1 + Br (hydrogen bromide) ⇌ CS(=O)(=O)C1CCC1Br | addition of hydrogen bromide to the C=C bond | -108 |
| CS(=O)(=O)C1=CCC1 + O (water) ⇌ CS(=O)(=O)C1(O)CCC1 | addition of water to the C=C bond | -92 |
| CS(=O)(=O)C1=CCC1 + [H][H] (hydrogen) ⇌ CS(=O)(=O)C1CCC1 (methylsulfonylcyclobutane) | hydrogenation of the C=C bond | -154 |
| CS(=O)(=O)C1C=C(C(F)F)C1 + Br (hydrogen bromide) ⇌ CS(=O)(=O)C1CC(Br)(C(F)F)C1 | addition of hydrogen bromide to the C=C bond | -95 |
| CS(=O)(=O)C1C=C(C(F)F)C1 + Br (hydrogen bromide) ⇌ CS(=O)(=O)C1CC(C(F)F)C1Br | addition of hydrogen bromide to the C=C bond | -99 |
| CS(=O)(=O)C1C=C(C(F)F)C1 + Cl (hydrogen chloride) ⇌ CS(=O)(=O)C1CC(C(F)F)C1Cl | addition of hydrogen chloride to the C=C bond | -91 |
| CS(=O)(=O)C1C=C(C(F)F)C1 + BrBr (bromine) ⇌ CS(=O)(=O)C1CC(Br)(C(F)F)C1Br | addition of bromine to the C=C bond | -133 |
| CS(=O)(=O)C1C=C(CC(=O)O)C1 + CN (methylamine) ⇌ CNC(=O)CC1=CC(S(C)(=O)=O)C1 + O (water) | condensation of the acid with methylamine | -42 |
| CS(=O)(=O)C1C=C(CC(=O)O)C1 + ClCl (chlorine) ⇌ O=C(O)CC1=CC(S(=O)(=O)CCl)C1 + Cl (hydrogen chloride) | chlorination of a saturated carbon | -95 |
| CS(=O)(=O)C1C=C(CC(=O)O)C1 + Cl (hydrogen chloride) ⇌ CS(=O)(=O)C1CC(Cl)(CC(=O)O)C1 | addition of hydrogen chloride to the C=C bond | -78 |
| CS(=O)(=O)C1C=C(CC(=O)O)C1 + C (methane) ⇌ CC(=O)O (acetic acid) + CC1=CC(S(C)(=O)=O)C1 | exchange of groups with methane | 6 |
| CS(=O)(=O)C1C=C(c2ccco2)C1 + Br (hydrogen bromide) ⇌ CS(=O)(=O)C1CC(c2ccco2)C1Br | addition of hydrogen bromide to the C=C bond | -72 |
| CS(=O)(=O)C1C=C(c2ccco2)C1 + Br (hydrogen bromide) ⇌ CS(=O)(=O)C1CC(Br)(c2ccco2)C1 | addition of hydrogen bromide to the C=C bond | -68 |
| CS(=O)(=O)C1C=C(c2ccco2)C1 + Cl (hydrogen chloride) ⇌ CS(=O)(=O)C1CC(Cl)(c2ccco2)C1 | addition of hydrogen chloride to the C=C bond | -59 |
| CS(=O)(=O)C1C=C(c2ccco2)C1 + O[N+](=O)[O-] (nitric acid) ⇌ CS(=O)(=O)C1C=C(c2occc2[N+](=O)[O-])C1 + O (water) | nitration of the aromatic ring with nitric acid | -107 |
| CS(=O)C1=CCC1 + ClCl (chlorine) ⇌ CS(=O)C1=CC(Cl)C1 + Cl (hydrogen chloride) | chlorination of a saturated carbon | -125 |
| CS(=O)C1=CCC1 + BrBr (bromine) ⇌ CS(=O)C1(Br)CCC1Br | addition of bromine to the C=C bond | -149 |
| CS(=O)C1=CCC1 + O (water) ⇌ CS(=O)C1CCC1O | addition of water to the C=C bond | -78 |
| CS(=O)C1=CCC1 + Br (hydrogen bromide) ⇌ CS(=O)C1(Br)CCC1 | addition of hydrogen bromide to the C=C bond | -100 |
| CS(=O)C1C=C(C2CC2)C1 + [H][H] (hydrogen) ⇌ CCCC1=CC(S(C)=O)C1 | opening of the three-membered ring with hydrogen | -146 |
| CS(=O)C1C=C(C2CC2)C1 + O (water) ⇌ CS(=O)C1CC(O)(C2CC2)C1 | addition of water to the C=C bond | -76 |
| CS(=O)C1C=C(C2CC2)C1 + Cl (hydrogen chloride) ⇌ CS(=O)C1CC(C2CC2)C1Cl | addition of hydrogen chloride to the C=C bond | -77 |
| CS(=O)C1C=C(C2CC2)C1 + Br (hydrogen bromide) ⇌ CS(=O)C1CC(C2CC2)C1Br | addition of hydrogen bromide to the C=C bond | -82 |